Computed conformers (gas phase, atoms numbered as in the SMILES, hydrogens last, ±0.4 kJ/mol):

CP(C)[C@@H](C=O)Cc1cccs1

conformer  shape                                                                   relative energy (kJ/mol)
1          C1-P2-C4-C5 44°; P2-C4-C5-O6 93°; P2-C4-C7-C8 167°; C4-C7-C8-C9 94°     0.00
2          C1-P2-C4-C5 -83°; P2-C4-C5-O6 110°; P2-C4-C7-C8 163°; C4-C7-C8-C9 92°   2.07
3          C1-P2-C4-C5 61°; P2-C4-C5-O6 -88°; P2-C4-C7-C8 173°; C4-C7-C8-C9 -79°   4.56
4          C1-P2-C4-C5 -90°; P2-C4-C5-O6 114°; P2-C4-C7-C8 67°; C4-C7-C8-C9 -122°  4.96
5          C1-P2-C4-C5 71°; P2-C4-C5-O6 -95°; P2-C4-C7-C8 -180°; C4-C7-C8-C9 103°  5.20

CC#CCc1cccc(C(F)F)c1

conformer  shape                                relative energy (kJ/mol)
1          C3-C4-C5-C6 78°; C8-C9-C10-F11 30°   0.00
2          C3-C4-C5-C6 92°; C8-C9-C10-F11 31°   0.07
3          C3-C4-C5-C6 -90°; C8-C9-C10-F11 32°  0.57